## Calculated tautomers (isolated molecules, 298.15 K, from a machine-learned potential, ±1.7 kJ/mol)

tautomer A,tautomer B,ΔH (A to B) (kJ/mol),ΔG (A to B) (kJ/mol),B at equilibrium (%)
CC(=O)ONCCC#N,C=C(O)ONCCC#N,105.7,105.4,<1
Sc1cccnc1Br,S=C1CC=CN=C1Br,122.7,122.4,<1
C=CCCC(=O)C=CO,C=CCCC(=O)CC=O,19.4,15.7,<1
C=CCCC(=O)C=CO,C=CCCC(O)=CC=O,2.0,2.1,30
C=CCCC(=O)C=CO,C=CCC=C(O)CC=O,56.2,52.4,<1
C=CCCC(=O)C=CO,C=CCC=C(O)C=CO,61.6,61.6,<1